Bond dissociation enthalpies (calculated, gas phase, 298.15 K, ±0.02 eV):

**COC(=O)C=C(C)O**

bond: radicals formed; bond dissociation enthalpy (eV)
- C-O: [CH3] + CC(O)=CC([O])=O; 3.938
- C-O: C[O] + CC(O)=C[C]=O; 4.457
- C-C: CO[C]=O + [CH]=C(C)O; 5.106
- C-C: COC(=O)C=[C]O + [CH3]; 4.567
- C-O: C[C]=CC(=O)OC + [OH]; 5.171
- C-H: [CH2]OC(=O)C=C(C)O + [H]; 4.302
- C-H: COC(=O)[C]=C(C)O + [H]; 5.098
- C-H: [CH2]C(O)=CC(=O)OC + [H]; 3.965
- O-H: COC(=O)C=C(C)[O] + [H]; 4.130

**FC(F)(F)Oc1cc[nH]c1S**

- C-F: [F] + F[C](F)Oc1cc[nH]c1S; 5.561
- C-O: F[C](F)F + [O]c1cc[nH]c1S; 3.102
- C-O: [O]C(F)(F)F + Sc1[c]cc[nH]1; 4.979
- C-S: FC(F)(F)Oc1[c][nH]cc1 + [SH]; 4.220
- C-H: FC(F)(F)Oc1[c]c[nH]c1S + [H]; 5.250
- C-H: FC(F)(F)Oc1c[c][nH]c1S + [H]; 5.193
- N-H: FC(F)(F)OC1=C(S)[N]C=C1 + [H]; 3.782
- S-H: FC(F)(F)Oc1cc[nH]c1[S] + [H]; 3.097

**N#Cc1ccc(C(N)C(=O)O)cc1**

- C-C: [C]#N + NC(C(=O)O)c1cc[c]cc1; 5.800
- C-C: N#Cc1cc[c]cc1 + N[CH]C(=O)O; 3.552
- C-N: N#Cc1ccc([CH]C(=O)O)cc1 + [NH2]; 3.029
- C-C: N#Cc1ccc([CH]N)cc1 + O=[C]O; 3.026
- C-O: N#Cc1ccc(C(N)[C]=O)cc1 + [OH]; 4.731
- C-H: N#Cc1[c]cc(C(N)C(=O)O)cc1 + [H]; 4.972
- C-H: N#Cc1c[c]c(C(N)C(=O)O)cc1 + [H]; 4.937
- C-H: N#Cc1ccc([C](N)C(=O)O)cc1 + [H]; 3.169
- N-H: N#Cc1ccc(C([NH])C(=O)O)cc1 + [H]; 4.420
- O-H: N#Cc1ccc(C(N)C([O])=O)cc1 + [H]; 4.779

**OB(O)n1cnnc1O**

- B-O: [OH] + O[B]n1cnnc1O; 6.603
- B-N: O[B]O + OC1=NN=C[N]1; 5.112
- C-O: OB(O)n1[c]nnc1 + [OH]; 5.296
- O-H: [O]B(O)n1cnnc1O + [H]; 5.306
- C-H: OB(O)n1[c]nnc1O + [H]; 5.168
- O-H: [O]c1nncn1B(O)O + [H]; 3.522